Relaxed molecules, calculated positions (Å). Atoms in no particular order

{"atoms": ["O", "H", "C", "H", "H", "H", "C", "H", "H", "C", "H", "P", "C", "H", "H", "N", "H"],
 "positions": [[-0.047, 3.126, -1.47], [-0.849, 0.749, -0.661], [-1.255, -0.875, 1.706], [-1.287, -1.85, 2.191], [-2.062, -0.818, 0.973], [1.086, -1.79, -1.109], [1.211, 1.346, -0.838], [-1.413, -0.116, 2.47], [-0.686, -1.728, -0.994], [0.238, -1.868, -0.43], [2.097, 1.534, -0.225], [0.391, -0.64, 0.929], [0.024, 0.9, -0.02], [1.513, 0.615, -1.592], [0.245, -2.873, -0.009], [1.031, 2.608, -1.615], [-0.24, 1.679, 0.699]]}

Bonds of each atom but hydrogen, with their lengths:
O1: N16 1.205
C3: H4 1.089, H5 1.092, H8 1.088, P12 1.835
C7: H11 1.094, C13 1.509, H14 1.093, N16 1.493
C10: H6 1.089, H9 1.092, P12 1.838, H15 1.090
P12: C3 1.835, C10 1.838, C13 1.846
C13: H2 1.094, C7 1.509, P12 1.846, H17 1.092
N16: O1 1.205, C7 1.493

Double bond: O1=N16

SMILES: CP(C)CCN=O

Atoms in the order of the SMILES: C3, P12, C10, C13, C7, N16, O1

---

{"atoms": ["H", "N", "H", "C", "N", "C", "H", "S", "O", "H"],
 "positions": [[0.874, -0.879, 1.376], [0.256, -0.496, 0.68], [-0.882, 0.691, -1.157], [0.868, 0.453, -0.142], [0.081, 0.986, -1.077], [-1.033, -0.953, 0.639], [-1.222, -1.708, 1.411], [2.457, 0.828, 0.1], [-1.888, -0.589, -0.141], [0.491, 1.667, -1.688]]}

Bonds of each atom but hydrogen, with their lengths:
N2: H1 1.006, C4 1.397, C6 1.368
C4: N2 1.397, N5 1.333, S8 1.650
N5: H3 1.010, C4 1.333, H10 1.003
C6: N2 1.368, H7 1.096, O9 1.213
S8: C4 1.650
O9: C6 1.213

Double bonds: C4=S8, C6=O9

SMILES: NC(=S)NC=O

Atoms in the order of the SMILES: N5, C4, S8, N2, C6, O9